One bond to hydrogen stretched or pressed, calculated positions (Å) and forces (kJ/mol/Å, ±0.9). Atoms in the order of the SMILES, hydrogens last

molecule,bond,relaxed length (Å),length (Å),"force on H, away from its neighbour (kJ/mol/Å)",energy above the relaxed shape (kJ/mol)
C=C(/C=C/S)C(F)(F)F,C1–H10,1.080,1.188,-271.5,16.2
CCCS(N)(=O)=O,C3–H13,1.090,0.960,610.8,34.8
C#C/C=C\C(=O)OCCc1ccccc1,C11–H23,1.083,1.300,-398.2,52.8

C=C(/C=C/S)C(F)(F)F

atom x y z Fx Fy Fz
C1 -0.527 1.742 0.932 -251.7 10.5 23.2
C2 0.041 0.681 0.346 -12.5 -2.3 -0.2
C3 -0.745 -0.432 -0.172 0.6 -1.5 -1.1
C4 -0.262 -1.532 -0.766 2.7 -1.8 -1.0
S5 -1.197 -2.865 -1.389 0.5 0.6 0.2
C6 1.540 0.629 0.218 -0.9 -1.4 1.7
F7 1.923 0.535 -1.063 -0.6 0.4 -0.3
F8 2.050 -0.437 0.852 -0.7 1.4 -0.7
F9 2.135 1.707 0.726 1.6 1.8 0.7
H10 -1.708 1.798 1.045 269.9 -13.2 -26.5
H11 0.060 2.562 1.311 -6.6 4.2 3.0
H12 -1.816 -0.325 -0.049 -0.8 1.3 0.9
H13 0.800 -1.680 -0.910 -1.1 0.0 0.1
H14 -2.400 -2.377 -1.068 -0.5 -0.1 0.1

CCCS(N)(=O)=O

atom x y z Fx Fy Fz
C1 0.388 -1.900 1.355 -0.1 1.9 -0.2
C2 -0.247 -0.952 0.346 -5.3 -7.6 -8.8
C3 0.734 0.130 -0.070 -165.6 -325.3 -454.9
S4 0.088 1.249 -1.277 -5.3 -8.4 -8.1
N5 -1.162 1.972 -0.481 0.7 1.7 2.0
O6 -0.472 0.478 -2.342 -1.2 0.8 -2.6
O7 1.080 2.247 -1.518 1.7 0.8 2.2
H8 -0.319 -2.670 1.661 0.8 0.6 -0.4
H9 0.709 -1.364 2.247 0.0 -0.7 1.2
H10 1.261 -2.394 0.929 0.2 -0.8 0.1
H11 -1.132 -0.484 0.778 0.9 0.0 0.0
H12 -0.567 -1.499 -0.540 -1.3 -0.1 2.7
H13 1.018 0.670 0.671 177.8 342.1 473.7
H14 1.620 -0.292 -0.548 -4.2 -4.3 -6.8
H15 -0.993 2.962 -0.376 -0.1 -0.3 -0.2
H16 -2.042 1.777 -0.937 0.8 -0.4 -0.1

C#C/C=C\C(=O)OCCc1ccccc1

atom x y z Fx Fy Fz
C1 1.453 2.245 0.133 -3.2 5.0 -3.6
C2 2.058 1.401 0.747 2.1 -4.7 3.0
C3 2.773 0.471 1.549 0.5 2.3 0.2
C4 2.727 -0.870 1.482 0.6 -3.5 1.2
C5 1.910 -1.688 0.562 -2.7 -3.5 -1.3
O6 1.664 -2.854 0.771 1.8 4.0 0.1
O7 1.485 -1.009 -0.506 0.4 -0.1 0.9
C8 0.600 -1.712 -1.391 -0.4 -0.9 -0.1
C9 -0.814 -1.771 -0.832 -0.1 0.0 -3.0
C10 -1.351 -0.410 -0.484 9.7 -21.5 19.7
C11 -1.406 0.012 0.843 104.6 -219.7 254.0
C12 -1.865 1.284 1.168 4.8 -9.1 22.4
C13 -2.275 2.154 0.165 1.9 -4.0 -5.6
C14 -2.224 1.743 -1.164 -1.0 3.4 -2.2
C15 -1.764 0.471 -1.483 -2.0 3.3 0.9
H16 0.887 2.947 -0.429 0.7 -0.1 0.8
H17 3.401 0.909 2.316 0.3 0.1 0.4
H18 3.289 -1.453 2.197 -1.0 1.2 -1.7
H19 0.632 -1.135 -2.311 0.5 0.9 -1.0
H20 0.987 -2.714 -1.567 0.1 0.0 0.5
H21 -0.820 -2.415 0.045 -0.9 1.3 1.6
H22 -1.443 -2.243 -1.589 -0.1 -0.6 -1.7
H23 -1.020 -0.797 1.784 -117.7 247.5 -288.9
H24 -1.899 1.595 2.202 -0.2 0.7 -0.9
H25 -2.636 3.141 0.415 -0.1 -0.6 1.4
H26 -2.550 2.411 -1.950 0.8 -1.2 1.2
H27 -1.733 0.156 -2.519 0.6 -0.4 1.9